Enthalpies of isomers, calculated (isolated molecules, 298.15 K)

**C9H10O2S (±0.2 kcal/mol)**

isomer: ΔH relative to the lowest isomer listed (kcal/mol)
CC(=O)C/C(O)=C/c1cccs1: 0.0
CC(=O)C/C(O)=C\c1cccs1: 2.2

**C11H8F4 (±0.7 kcal/mol)**

F/C=C\C=C\c1ccc(C(F)(F)F)cc1: 0.0
FCC=C=Cc1ccc(C(F)(F)F)cc1: 15.9
FCC#CCc1ccc(C(F)(F)F)cc1: 21.6